**Geometry, calculated (gas phase, Å, at the energy minimum)**

16
C5H8O2S
H -2.1814 -1.5635 1.8269
O -2.5774 0.7839 -0.0472
C 2.6899 1.2079 -1.0988
O 1.1863 -0.4994 0.5449
C -1.7843 -0.5489 1.7693
C 0.5206 -0.2557 -0.4346
H 2.5786 1.7452 -0.1624
H -2.3767 0.1111 2.3944
H 3.2801 0.3111 -0.9392
H -1.2361 -0.5936 -1.6461
C -0.8877 -0.7822 -0.6338
S 1.0733 0.7712 -1.7506
H -0.8611 -1.8527 -0.4306
C -1.8372 -0.0885 0.3411
H -0.7501 -0.5891 2.1092
H 3.1633 1.8430 -1.8424
SMILES: CSC(=O)CC(C)=O

31
C11H17FOS
H -1.0990 -1.5467 -1.9004
H 1.2262 -1.0409 0.6160
H -2.2022 2.0154 -1.9633
C -0.0163 0.2815 -1.4829
H 0.0597 0.6212 -3.6024
C -1.9144 1.4522 -0.1689
C 1.4324 0.7736 -1.3490
H -1.5775 0.5966 -2.9882
H -0.5120 2.0195 -2.7221
H 0.3110 -1.8116 -0.8861
C 1.6399 -0.0800 2.4593
C -0.5620 0.9287 -2.7615
H -0.4086 -1.8847 3.0324
C -0.0692 -1.2344 -1.7239
C 0.1369 -2.0772 2.1103
H 2.0044 0.4858 -2.2329
C -0.8110 0.6429 -0.2305
S -2.5693 1.6544 1.4203
O -2.6170 2.1419 -1.1093
H -0.5367 -2.5821 1.4181
C -0.4673 0.1461 1.1051
C 0.6661 -0.7753 1.5068
H 2.0409 0.8292 2.0118
H 0.5216 -1.4902 -2.6053
H 1.4494 1.8611 -1.2701
H 1.1466 0.1918 3.3908
H 0.9635 -2.7508 2.3387
C -1.3340 0.6264 2.0260
H 2.4727 -0.7428 2.6960
H 1.9390 0.3719 -0.4765
F -1.3138 0.3764 3.3417
SMILES: CC(C)c1c(F)sc(O)c1C(C)(C)C

28
C11H12BNO3
C 1.2401 -0.7881 0.4546
C 2.0934 -4.0124 1.9083
C -1.3739 -1.7067 0.5863
B -0.9968 2.5760 -1.1885
H 2.8352 -2.1749 0.2289
H -2.8808 -0.0179 0.6679
H 1.4156 -4.8152 2.1829
H 2.8059 -4.3797 1.1636
H 2.6880 -1.4844 1.8476
H -1.5863 -1.9253 1.6300
C 2.1138 -1.8741 0.9983
H -1.9521 6.5121 -2.9284
C 1.1627 1.3397 -0.4514
N 1.8742 0.3260 0.0465
C -0.2374 1.3686 -0.6047
O 1.3122 -2.9618 1.3883
O -2.3384 2.5599 -1.3252
C -1.4708 5.6600 -2.5210
H 2.6483 -3.6894 2.7942
H -2.7011 -0.7141 -0.9518
H -1.4217 -2.6284 0.0115
C -0.8667 4.7241 -2.0670
O -0.2410 3.6956 -1.5716
C -0.8519 0.2006 -0.1748
C -0.1360 -0.8643 0.3500
H -2.6934 3.3737 -1.7009
C -2.1864 -0.5005 -0.0171
H 1.7454 2.2007 -0.7564
SMILES: C#COB(O)c1cnc(COC)c2c1CC2

45
C16H24N2O2S
C 4.3672 3.3439 1.8239
H -0.7066 3.1965 0.0347
H -3.3646 -3.8076 -2.2429
H 4.1897 1.8387 3.0010
H 2.7333 5.4583 1.2464
C 2.3150 2.1081 1.1009
C -3.8890 -2.4309 -0.6707
O 3.0244 0.9796 1.4210
C 2.2491 4.5075 1.0659
H -2.3955 -0.0774 1.4525
S 0.8983 -2.4291 -1.9905
C -3.0510 -3.5938 -1.2178
H 2.3999 -0.3961 -0.0140
H 4.7101 4.3711 1.9290
C 0.3153 3.2546 0.3785
H -3.2024 0.2321 -0.0726
C -1.2368 -0.5823 -0.2556
H -1.1933 -3.2908 -0.1491
H -4.8923 -2.8214 -0.4944
C 0.9987 2.0639 0.6358
H -2.3363 -0.7550 -2.1161
H -1.1045 -4.4166 -1.4725
H -1.2096 -2.5841 -3.1092
C 0.9378 4.4712 0.5930
O 4.4965 2.7450 3.1012
C -1.5301 -3.4560 -1.1737
C -0.9297 -2.3842 -2.0740
H 4.0005 -0.6438 0.7188
H 5.0190 2.8438 1.1006
H -0.6766 -0.2721 -2.3064
C -1.3304 -0.9434 -1.7453
H 0.4026 5.3917 0.4089
H 1.0375 -3.7500 -2.1493
C -2.5829 -0.4949 0.4605
C -3.3694 -1.7962 0.6276
H -2.7740 -2.5207 1.1891
H 3.7726 0.6458 -0.4856
N 0.3966 0.7754 0.5101
H -4.0116 -1.6546 -1.4262
N -0.6413 0.7611 -0.1766
H -0.5711 -1.2749 0.2663
C 2.9506 3.3360 1.3160
H -3.2981 -4.4849 -0.6357
C 3.3054 0.0955 0.3326
H -4.2229 -1.5589 1.2641
SMILES: COc1c(CO)cccc1/N=N/[C@H]1CCCCC[C@H](S)C1

41
C9H19BClFN8O2
H 0.5402 -4.0380 -0.2305
H 1.0477 -2.4945 -3.5351
N -0.6039 0.5460 1.2978
H -2.5498 0.2226 1.0580
C 0.0213 1.0771 -0.9656
H -1.7375 -2.3091 -2.4557
H 3.6518 3.8743 -1.0727
C -1.2368 2.0249 3.1828
C -0.5250 0.7543 2.7412
H -0.4950 -3.1158 -4.1577
Cl -2.9993 1.9767 2.8554
H 1.4143 -4.8099 -1.5550
H 1.6922 -3.0924 -1.1978
C 0.9392 -3.8866 -1.2296
H -2.0302 0.9403 -2.5965
H 2.7551 3.7440 1.4192
N -1.6733 -0.1429 0.7058
H -0.4260 -1.3568 3.1575
F -1.6386 -2.9409 -0.5570
H 0.5312 0.9370 2.9484
O -0.2726 -1.3859 -1.3483
H 2.8836 5.2724 -0.8436
B -0.7989 -0.1289 -1.5539
H 0.8432 -4.2272 -3.8570
N 2.4359 3.8964 0.4789
C 0.3414 -3.3324 -3.4954
H -2.0429 -0.6647 3.3668
H -0.8446 2.8829 2.6474
C -0.9815 -2.5314 -1.7070
C -0.9780 -0.4813 3.4949
C 1.6030 2.9301 -0.0107
N 0.6788 1.8602 -1.7972
N -0.1489 -3.5828 -2.1490
C 0.1387 1.2980 0.4419
O -1.8333 0.0185 -2.4279
N 3.3722 4.5340 -0.3533
N 1.4849 2.8331 -1.3295
H -1.1240 2.1723 4.2538
H -0.7874 -0.3447 4.5578
H -1.6059 -1.1362 0.8888
N 0.9585 2.2071 0.9295
SMILES: C[C@H](CCl)N(N)c1nc(NN)nnc1B(O)O[C@H](F)N(C)C

23
C11H12
C 1.8075 -0.5573 -0.6831
H 3.1693 -2.2115 -0.6029
H -0.4248 1.7244 3.1982
H 0.1534 -0.0934 -1.9454
H -1.9884 3.3724 2.2138
C -1.5246 2.6234 1.5877
H 0.9618 -3.6165 -0.2662
C 0.3238 -0.3714 -0.8996
C -1.1940 1.6188 -0.5768
H -0.4988 -1.8693 0.4084
C -0.0469 0.7359 1.3349
H 0.6412 0.0206 1.7679
C 0.9671 -2.7405 -0.9145
H -1.0975 -2.0220 -1.2406
C -0.3144 0.6844 -0.0348
C 2.1565 -1.8444 -0.6906
C -0.2161 -1.7974 -0.6426
H -2.4759 3.3002 -0.2128
C -1.7974 2.5823 0.2262
C -0.6456 1.6961 2.1402
H 2.4868 0.2779 -0.5837
H 0.9618 -3.1063 -1.9452
H -1.4049 1.5935 -1.6384
SMILES: C1=C[C@H](c2ccccc2)CC1